Computed effects of one substituent (isolated molecules)

Length of the C-C bond

substituent,molecule,length of the C-C bond (Å)
tert-butyl,CC(C)(C)c1cccc(C(=O)NCS)c1,1.493
isopropyl,CC(C)c1cccc(C(=O)NCS)c1,1.493
amino,Nc1cccc(C(=O)NCS)c1,1.493
methylthio,CSc1cccc(C(=O)NCS)c1,1.494
dimethylamino,CN(C)c1cccc(C(=O)NCS)c1,1.494
hydroxy,O=C(NCS)c1cccc(O)c1,1.494
mercapto,O=C(NCS)c1cccc(S)c1,1.494
methoxycarbonyl,COC(=O)c1cccc(C(=O)NCS)c1,1.495
carbamoyl,NC(=O)c1cccc(C(=O)NCS)c1,1.495
fluoro,O=C(NCS)c1cccc(F)c1,1.495
acetamido,CC(=O)Nc1cccc(C(=O)NCS)c1,1.496
nitro,O=C(NCS)c1cccc([N+](=O)[O-])c1,1.496

Length of the C=C bond

substituent,molecule,length of the C=C bond (Å)
H,CC(=O)OC(C)=C=O,1.319
chloromethyl,CC(=O)OC(=C=O)CCCl,1.319
fluoromethyl,CC(=O)OC(=C=O)CCF,1.320
carbamoyl,CC(=O)OC(=C=O)CC(N)=O,1.321
hydroxy,CC(=O)OC(=C=O)CO,1.321
4-nitrophenyl,CC(=O)OC(=C=O)Cc1ccc([N+](=O)[O-])cc1,1.329

Length of the C=O bond

substituent,molecule,length of the C=O bond (Å)
bromo,CCCC(=O)OCBr,1.199
trifluoromethoxy,CCCC(=O)OCOC(F)(F)F,1.199
chloro,CCCC(=O)OCCl,1.199
cyano,CCCC(=O)OCC#N,1.200
formyl,CCCC(=O)OCC=O,1.202
aminomethyl,CCCC(=O)OCCN,1.204
H,CCCC(=O)OC,1.205
tert-butyl,CCCC(=O)OCC(C)(C)C,1.205
benzyl,CCCC(=O)OCCc1ccccc1,1.206
dimethylamino,CCCC(=O)OCN(C)C,1.206
amino,CCCC(=O)OCN,1.207
acetamido,CCCC(=O)OCNC(C)=O,1.208